Geometry and vibrations of O=C[C@@H]1OCCC[C@H]1NCc1ccc2nccnc2c1, C15H17N3O2, calculated (isolated molecules, Å, at the energy minimum):

37
C15H17N3O2
C -2.43 2.40 -1.23
H -1.67 0.68 2.03
H 0.83 2.03 2.31
C 0.37 0.04 1.69
H -0.81 2.42 0.77
H 1.77 2.20 -1.58
C -0.10 1.46 -0.87
C 1.22 -1.04 1.63
H -3.20 2.34 -2.02
H -0.60 3.33 -1.79
H 2.27 -0.92 1.38
H -2.51 -1.60 2.54
H 1.91 1.39 1.09
C 0.86 1.44 1.39
C 0.76 -2.34 1.92
O -1.16 1.79 -3.06
H 1.81 -5.41 2.11
O -2.73 2.53 -0.07
N 0.10 2.17 0.39
H 1.84 0.53 -1.02
C -1.47 -1.42 2.29
C 0.09 1.69 -3.73
C 1.23 1.24 -1.58
H 0.53 2.69 -3.82
C 1.13 -4.56 2.14
C 1.02 0.75 -3.00
H -0.59 -5.76 2.70
H 1.97 0.69 -3.53
H 0.58 -0.25 -3.00
H -0.15 1.33 -4.73
C -0.23 -4.76 2.48
N 1.63 -3.38 1.86
C -0.60 -2.54 2.25
C -1.02 2.31 -1.75
C -0.99 -0.17 2.01
N -1.09 -3.78 2.53
H -0.58 0.48 -0.73

Vibrational wavenumbers, cm⁻¹: 16, 23, 35, 49, 95, 114, 136, 171, 178, 235, 242, 299, 303, 330, 381, 393, 412, 416, 438, 457, 488, 497, 510, 548, 566, 607, 614, 624, 674, 747, 782, 806, 810, 842, 856, 872, 885, 903, 908, 924, 928, 966, 972, 983, 989, 995, 1012, 1042, 1066, 1073, 1105, 1146, 1152, 1157, 1158, 1167, 1184, 1212, 1221, 1244, 1253, 1277, 1293, 1299, 1300, 1323, 1336, 1349, 1360, 1382, 1386, 1397, 1400, 1405, 1411, 1416, 1458, 1484, 1488, 1491, 1498, 1511, 1533, 1538, 1604, 1613, 1668, 1777, 2946, 2962, 2968, 2989, 3028, 3044, 3046, 3084, 3092, 3096, 3115, 3164, 3172, 3179, 3180, 3206, 3528
Zero-point energy: 191.6 kcal/mol
Entropy at 298.15 K (vibrations below 60 cm^-1 counted as 60): 546.5 J/(mol K)
Rotational constants (GHz): 0.637, 0.186, 0.171